**Conformers of C1CCC[C@@H](CO[C@H]2CCCCOO2)NCC1 (computed, gas phase, atoms numbered as in the SMILES, hydrogens last, from a machine-learned potential, ±0.1 kcal/mol)**

conformer: shape | relative energy (kcal/mol)
1: C4-C5-C6-O7 58°; C5-C6-O7-C8 170°; C6-O7-C8-C9 170° | 0.00
2: C4-C5-C6-O7 170°; C5-C6-O7-C8 93°; C6-O7-C8-C9 173° | 1.64
3: C4-C5-C6-O7 180°; C5-C6-O7-C8 96°; C6-O7-C8-C9 167° | 1.80
4: C4-C5-C6-O7 -62°; C5-C6-O7-C8 -177°; C6-O7-C8-C9 170° | 2.13
5: C4-C5-C6-O7 176°; C5-C6-O7-C8 83°; C6-O7-C8-C9 -94° | 2.98